## Deprotonation enthalpies (computed, isolated molecules, 298.15 K, from a machine-learned potential, ±2 kJ/mol)

### CC(=O)NCCC(C)C(=O)O

ion formed,atom,deprotonation enthalpy (kJ/mol)
CC(=O)NCCC(C)C(=O)[O-],O,1382
CC(=O)[N-]CCC(C)C(=O)O,N,1412
CC(=O)NCC[C-](C)C(=O)O,C,1479
[CH2-]C(=O)NCCC(C)C(=O)O,C,1499

### CSC1CC(N)C(=O)O1

ion formed,atom,deprotonation enthalpy (kJ/mol)
CSC1C[C-](N)C(=O)O1,C,1524
CSC1CC([NH-])C(=O)O1,N,1574

### C=CCCC(=O)O

ion formed,atom,deprotonation enthalpy (kJ/mol)
C=CCCC(=O)[O-],O,1438
C=CC[CH-]C(=O)O,C,1532